Effects of one substituent, calculated (gas phase, 298.15 K, from a machine-learned potential, ±3 kJ/mol):

Bond dissociation enthalpy

substituent	molecule	product	bond dissociation enthalpy (kJ/mol)
hydroxy	CC(=O)c1cccc(NC(=O)CO)c1	CC(=O)c1cccc([N]C(=O)CO)c1 + [H]	406
methyl	CCC(=O)Nc1cccc(C(C)=O)c1	CCC(=O)[N]c1cccc(C(C)=O)c1 + [H]	406
isopropyl	CC(=O)c1cccc(NC(=O)CC(C)C)c1	CC(=O)c1cccc([N]C(=O)CC(C)C)c1 + [H]	407
cyano	CC(=O)c1cccc(NC(=O)CC#N)c1	CC(=O)c1cccc([N]C(=O)CC#N)c1 + [H]	411
cyclopropyl	CC(=O)c1cccc(NC(=O)CC2CC2)c1	CC(=O)c1cccc([N]C(=O)CC2CC2)c1 + [H]	412
vinyl	C=CCC(=O)Nc1cccc(C(C)=O)c1	C=CCC(=O)[N]c1cccc(C(C)=O)c1 + [H]	414
ethynyl	C#CCC(=O)Nc1cccc(C(C)=O)c1	C#CCC(=O)[N]c1cccc(C(C)=O)c1 + [H]	415
trifluoromethyl	CC(=O)c1cccc(NC(=O)CC(F)(F)F)c1	CC(=O)c1cccc([N]C(=O)CC(F)(F)F)c1 + [H]	418
aminomethyl	CC(=O)c1cccc(NC(=O)CCN)c1	CC(=O)c1cccc([N]C(=O)CCN)c1 + [H]	418
chloro	CC(=O)c1cccc(NC(=O)CCl)c1	CC(=O)c1cccc([N]C(=O)CCl)c1 + [H]	419
methoxy	COCC(=O)Nc1cccc(C(C)=O)c1	COCC(=O)[N]c1cccc(C(C)=O)c1 + [H]	422
dimethylamino	CC(=O)c1cccc(NC(=O)CN(C)C)c1	CC(=O)c1cccc([N]C(=O)CN(C)C)c1 + [H]	431

substituent	molecule	product	bond dissociation enthalpy (kJ/mol)
tert-butyl	CC(C)(C)N1CCOC(Cl)C1	CC(C)(C)N1[CH]COC(Cl)C1 + [H]	385
methyl	CN1CCOC(Cl)C1	CN1[CH]COC(Cl)C1 + [H]	389
ethyl	CCN1CCOC(Cl)C1	CCN1[CH]COC(Cl)C1 + [H]	389
cyclopropyl	ClC1CN(C2CC2)CCO1	ClC1CN(C2CC2)[CH]CO1 + [H]	391
acetyl	CC(=O)N1CCOC(Cl)C1	CC(=O)N1[CH]COC(Cl)C1 + [H]	394
methoxycarbonyl	COC(=O)N1CCOC(Cl)C1	COC(=O)N1[CH]COC(Cl)C1 + [H]	394
mercapto	SN1CCOC(Cl)C1	SN1[CH]COC(Cl)C1 + [H]	396
carbamoyl	NC(=O)N1CCOC(Cl)C1	NC(=O)N1[CH]COC(Cl)C1 + [H]	397
dimethylamino	CN(C)N1CCOC(Cl)C1	CN(C)N1[CH]COC(Cl)C1 + [H]	397
methylsulfonyl	CS(=O)(=O)N1CCOC(Cl)C1	CS(=O)(=O)N1[CH]COC(Cl)C1 + [H]	400
trifluoromethyl	FC(F)(F)N1CCOC(Cl)C1	FC(F)(F)N1[CH]COC(Cl)C1 + [H]	403
acetoxy	CC(=O)ON1CCOC(Cl)C1	CC(=O)ON1[CH]COC(Cl)C1 + [H]	406

Hydration of the carbonyl group with O

substituent	molecule	product	reaction enthalpy (kJ/mol)
acetamido	CC(=O)NC(O)CC(=O)CBr	CC(=O)NC(O)CC(O)(O)CBr	-40
phenoxy	O=C(CBr)CC(O)Oc1ccccc1	OC(CC(O)(O)CBr)Oc1ccccc1	-40
carboxy	O=C(CBr)CC(O)C(=O)O	O=C(O)C(O)CC(O)(O)CBr	-38
ethynyl	C#CC(O)CC(=O)CBr	C#CC(O)CC(O)(O)CBr	-35
mercapto	O=C(CBr)CC(O)S	OC(S)CC(O)(O)CBr	-35
H	O=C(CBr)CCO	OCCC(O)(O)CBr	-34
vinyl	C=CC(O)CC(=O)CBr	C=CC(O)CC(O)(O)CBr	-34
cyano	N#CC(O)CC(=O)CBr	N#CC(O)CC(O)(O)CBr	-34
4-cyanophenyl	N#Cc1ccc(C(O)CC(=O)CBr)cc1	N#Cc1ccc(C(O)CC(O)(O)CBr)cc1	-32